Geometry (calculated, gas phase, Å, at the energy minimum)

56
C18H33Cl2NOS
S -1.5055 -0.2149 -0.7018
H 1.3825 -2.2478 -1.7293
H 3.4030 4.2596 1.0978
C -0.5385 -2.7910 -0.8129
C -1.5869 2.3998 -0.1818
H -3.3089 -2.5679 0.4378
H -1.4577 -3.4039 3.0549
H 0.8720 -0.9686 1.6256
C 3.0455 2.3229 0.6607
C -0.6400 -1.5841 0.1861
H -1.1847 1.8477 -2.6906
O -1.8081 2.3583 1.2103
H -3.4532 -2.3768 2.1777
C -1.4707 -1.9198 1.4951
H -3.3844 -0.9579 1.1354
H -1.1169 2.8823 1.6237
C -1.0112 -3.2652 2.0695
C -1.2736 -0.8483 2.5790
H 0.1242 3.8428 -1.9834
H 4.7569 3.3287 0.9745
C 0.7349 1.2790 0.1520
H -2.4133 -3.9041 -0.5925
H 0.2483 0.8534 -2.6249
C -0.5516 1.3753 -0.6921
H -2.0320 -0.9960 3.3490
C -2.9930 -1.9628 1.2788
C -1.8524 -3.3616 -1.3478
C 1.9344 2.7895 -1.5162
H 0.4532 1.2531 1.2049
H -1.3168 -4.1062 1.4479
H -2.5396 2.1644 -0.6566
H 0.0729 -3.3027 2.1904
H 0.4129 -3.3850 -2.6452
H -2.4888 -2.5785 -1.7616
C 0.8109 -1.2091 0.5687
Cl 0.9386 3.9678 0.7270
C 1.4517 -0.0419 -0.1695
H -0.0464 -3.5817 -0.2387
H 2.4865 -0.0136 0.1644
H 3.5881 1.5171 0.1785
H -0.0442 -1.6816 -2.6116
H 2.5063 1.9442 -1.9143
H -1.4115 0.1536 2.1713
H -0.3065 -0.9084 3.0763
H 1.4320 -2.0962 0.4278
Cl 2.8078 1.7065 2.3794
C -0.2405 1.7103 -2.1587
H -1.3038 3.4049 -0.4942
N 3.8343 3.4926 0.6006
H 2.5644 3.6717 -1.5992
C 0.3631 -2.4979 -2.0142
C 1.6844 2.4880 -0.0397
C 0.6457 2.9422 -2.3089
H -1.6321 -4.0641 -2.1518
H 1.4671 -0.2055 -1.2458
H 0.8909 3.0875 -3.3615

Structure: CC(C)[C@@]1(C(C)(C)C)CC[C@@H]2[C@@](CO)(CCC[C@]2(Cl)[C@@H](N)Cl)S1

56
C18H33Cl2NOS
N -1.2014 1.9644 -3.3873
H -2.5183 -0.1150 1.5112
H 0.4319 2.9489 0.8729
H -0.0721 1.6769 4.2669
H 2.1914 -0.6509 3.9489
C 2.0449 1.9674 2.8148
H -0.2107 1.7662 -0.9127
H 2.5064 -1.6920 -0.2519
C 2.2427 -0.7772 1.7493
C -1.7613 -2.1264 -0.8719
C -0.6454 -0.4145 -3.0542
H 1.7931 2.8533 3.3985
C -1.1304 -1.8456 -3.2794
H 2.3240 0.1595 -0.4819
H -0.9576 -2.8510 -0.7259
H 1.2047 -1.9455 3.2589
Cl 0.8197 -0.1946 -4.1010
C -1.6728 0.6382 -3.4961
H -0.3795 2.1037 -3.9605
C -0.1624 -0.2948 -1.5774
H -0.2759 -2.5025 -3.1057
H -0.3585 3.1534 2.4297
C 0.5207 1.0099 -1.1755
C 1.0728 0.1636 1.2804
H -2.5644 -3.2439 -2.5190
H 2.0158 1.7339 0.1672
C -1.2213 -0.7265 -0.5422
C -2.4071 0.2462 -0.3696
C -2.2481 -2.2210 -2.3137
H -1.0270 2.0216 1.2649
H 2.6878 2.2896 1.9958
Cl -2.2878 0.2619 -5.1975
H 1.7635 -2.7353 0.9501
H -2.5739 0.5266 -2.9077
H -1.9120 2.6238 -3.6693
H 1.0708 1.4039 -2.0284
H 3.1291 -0.1348 1.7300
H -2.5588 -2.3740 -0.1702
O -3.1591 -0.0066 0.7961
C 2.5083 -1.9551 0.8031
H 2.6231 1.3056 3.4559
H -3.1282 -1.5960 -2.4797
H -3.1147 0.1072 -1.1847
H -1.4354 -1.9714 -4.3146
H 0.6037 -1.0775 -1.5295
H -1.1079 0.6747 3.2621
H 0.3085 -0.0224 4.0255
C 2.1332 -1.3830 3.1498
H -2.0637 1.2820 -0.4018
S -0.3968 -0.9498 1.0976
C 0.7457 1.3164 2.3152
H 2.9552 -2.0852 3.2908
C -0.0958 2.4211 1.6654
C 1.5365 0.7820 -0.0626
C -0.0726 0.8663 3.5365
H 3.4873 -2.3758 1.0342

Structure: CC(C)[C@@]1(C(C)(C)C)CC[C@H]2[C@@](CO)(CCC[C@@]2(Cl)[C@@H](N)Cl)S1

41
C15H24N2
C 0.0118 0.9500 1.4737
N 3.3112 -1.3494 0.0733
H -1.5183 1.7923 -0.4052
H 1.7703 2.0214 0.7165
H 1.9382 -0.9982 1.5385
C 1.2007 -0.2591 -0.3541
H 0.7211 2.4689 -1.3903
C -0.8601 -2.0917 -0.8945
H -1.3290 -2.8503 1.6029
H -1.7744 0.5068 2.6707
H -0.5542 2.3738 -2.5926
C 2.1324 -0.8766 0.4825
C -1.0708 -1.1582 0.3064
C -0.8815 1.0720 -0.9195
C 3.5759 -1.1820 -1.2196
H -1.5501 0.4683 -1.5316
H -1.5728 -2.9151 -0.8353
H -0.8679 -1.3996 2.4806
H -2.8610 -0.1514 1.1238
H 0.1823 0.0832 -3.2126
C 1.6450 -0.0688 -1.6701
H 1.1245 2.6302 2.2384
N 2.8213 -0.5405 -2.1033
H 0.2838 2.9763 0.7357
H -2.9714 -0.5228 -0.5898
H 0.3302 -2.2989 1.5421
C -0.1927 0.1622 0.1348
H -3.0975 -1.8074 0.5917
H 0.5760 0.2978 2.1413
H -1.9498 1.9108 1.6179
H -0.9607 2.0090 3.0628
H 4.5110 -1.5880 -1.5823
H -1.0272 -1.5816 -1.8442
H 1.5483 1.1763 -3.3636
C -0.7028 -1.9581 1.5607
C 0.0437 1.7825 -1.8982
H 0.1415 -2.5186 -0.9110
C 0.8522 2.2132 1.2691
C 0.8525 0.7401 -2.6493
C -1.2488 1.3542 2.2399
C -2.5828 -0.8731 0.3639

Structure: CC(C)[C@@]1(C(C)(C)C)CCCc2ncncc21

41
C12H23NO4S
O -1.0517 -3.5617 0.7532
H -1.9301 1.2336 2.7079
O 1.1326 2.8434 0.9236
C -0.2106 -2.7058 0.8983
H 0.3393 -2.6223 1.8503
H 2.5144 0.7662 1.1213
C -1.4260 -0.0164 -0.9950
H -0.1063 -0.0689 3.5108
H -2.9382 -0.9443 0.3006
H 2.8130 3.3803 -0.7831
S 0.8757 2.3722 -0.4018
H -1.3455 -0.8946 1.6890
C -0.2341 -0.2613 -0.0088
H -0.2660 -2.1558 -1.1044
H -0.4427 0.7494 -2.7959
C -1.0577 -0.0904 -2.4788
H -1.9721 -0.0513 -3.0700
C -1.6542 1.1870 1.6540
H -2.5742 1.1162 1.0796
H 1.1112 0.4132 -1.5214
C -0.7305 -0.0207 1.4586
C 0.3598 0.0493 2.5324
C 2.3541 0.2063 0.2053
H -2.3593 -1.9971 -0.9785
H 1.8950 3.2278 -2.1785
C 1.7268 -1.9459 -0.3901
H 2.0261 -1.6923 -1.4137
H -1.7723 0.9993 -0.8232
N 2.1863 2.7926 -1.3146
H 1.1236 -0.7162 2.4248
H 2.0157 -2.9817 -0.2134
C 1.0043 0.5824 -0.4499
H -1.1662 2.1270 1.4098
C 0.2168 -1.7679 -0.2085
O -0.2922 2.7804 -1.1160
O 2.4307 -1.1632 0.5447
H 0.8438 1.0243 2.5198
H -3.4410 -0.6631 -1.3584
H 3.1502 0.4518 -0.5028
H -0.5480 -1.0188 -2.7442
C -2.6002 -0.9629 -0.7332

Structure: CC(C)C1(C(C)C)[C@H](C=O)COC[C@@H]1S(N)(=O)=O

35
C11H17F4NO2
F -2.1176 1.1586 2.3319
C 1.1351 1.3097 -0.8476
C 0.2069 0.1459 -0.4653
F 1.3387 1.3773 -2.1705
C 0.9263 -1.2329 -0.6762
H -1.5157 2.1542 -1.5227
H -3.1352 0.3789 0.1402
O -0.3835 -1.5640 2.5285
F 0.6230 2.5094 -0.5033
F 2.3455 1.2412 -0.2865
H 1.0579 1.8469 1.7548
H -2.1494 -2.2956 1.3625
H 2.3655 -2.6298 0.0494
H -1.5410 -0.7535 -1.3315
H 1.6859 -1.6683 1.3430
H 0.2764 0.8821 3.0064
N -1.9460 1.2644 -1.3124
C -0.9971 0.1808 -1.4585
C 1.4859 -1.4403 -2.0888
C -2.5394 1.2797 0.0104
C -0.3151 0.3385 1.0212
C 2.0267 -1.6280 0.3142
H 0.7715 -1.2242 -2.8784
C -1.4887 1.3524 1.0999
H 0.1169 -1.9578 -0.5562
H 2.8857 -0.9647 0.2492
H -0.6178 0.2019 -2.4743
C -0.8365 -0.9948 1.5734
O -1.8945 -1.4892 0.8946
H 1.7794 -2.4847 -2.1867
H 1.6048 0.2034 2.0813
H -1.0604 2.3529 1.1285
H -3.2030 2.1377 0.1049
H 2.3738 -0.8334 -2.2568
C 0.7350 0.8452 2.0216

Structure: CC(C)[C@@]1(C(F)(F)F)CNC[C@@H](F)[C@@]1(C)C(=O)O

42
C14H20F2N4O2
C -0.6222 1.7485 -1.4857
H -0.0217 0.8265 2.6232
H -0.2592 0.2839 -3.0822
H -1.0588 4.5181 1.1093
C -1.2323 -0.0300 0.1552
C 3.3689 -1.6261 -2.0149
H -1.2583 -2.7777 0.5668
N 4.6169 -2.0108 -1.8479
C -0.6001 -0.8308 1.3293
F -3.3354 0.6799 -0.7250
C -0.5687 -0.1126 2.6774
C 0.4560 -1.3452 -1.2303
H 6.1925 -1.9379 -0.5024
C -1.3664 2.5157 0.8123
H 0.3098 3.6481 1.1100
C 5.1691 -1.6427 -0.6799
C -0.9472 0.4603 -2.2563
C -0.6691 1.4127 0.0205
H -2.2199 -2.1588 1.9223
C -2.7530 -0.0810 0.2477
H -2.3572 2.6924 0.3946
H -1.3435 2.5303 -1.7160
H 0.3597 1.3535 0.3883
H -1.5667 0.0858 3.0607
C 2.7368 -0.8896 -1.0076
O 0.6822 -2.5197 -1.2927
H -3.1402 -1.0929 0.1367
F -3.2136 0.4024 1.4319
H -1.5029 2.2228 1.8542
H 0.3578 2.1339 -1.7543
H 0.4493 -0.9656 1.0542
C -0.8927 -0.6843 -1.2297
N 3.3255 -0.5638 0.1172
H -1.9493 0.5039 -2.6729
C -1.2151 -2.2207 1.5023
N -0.5893 3.7470 0.6545
O 1.4616 -0.4059 -1.1566
H 2.8565 -1.8881 -2.9303
H -1.5936 -1.4832 -1.4695
H -0.6101 -2.7998 2.1985
H -0.0510 -0.7483 3.3959
N 4.5952 -0.9505 0.2914

Structure: CC(C)[C@@]1(C(F)F)[C@H](CN)CC[C@H]1C(=O)Oc1cncnn1